Geometry and vibrations (calculated, gas phase, Å, at the energy minimum)

Cc1ncc(/C=C\c2ccns2)nc1/C=N/c1nccnc1C, C16H14N6S:

Vibrational wavenumbers, cm⁻¹: 11, 17, 20, 35, 57, 80, 88, 103, 116, 145, 160, 187, 198, 205, 223, 254, 270, 305, 344, 360, 421, 436, 460, 479, 484, 522, 535, 562, 569, 584, 600, 604, 661, 666, 676, 734, 760, 770, 786, 793, 800, 835, 843, 852, 870, 880, 915, 937, 942, 982, 993, 998, 998, 1009, 1024, 1050, 1062, 1065, 1101, 1117, 1175, 1200, 1202, 1205, 1248, 1269, 1285, 1289, 1298, 1303, 1343, 1365, 1398, 1414, 1419, 1432, 1441, 1462, 1476, 1482, 1485, 1487, 1501, 1504, 1552, 1568, 1578, 1601, 1614, 1668, 1674, 3049, 3054, 3090, 3116, 3121, 3135, 3157, 3158, 3161, 3172, 3181, 3199, 3204, 3283
Zero-point energy: 175.2 kcal/mol
Entropy at 298.15 K (vibrations below 60 cm^-1 counted as 60): 621.9 J/(mol K)
Rotational constants (GHz): 0.324, 0.133, 0.096

37
Cc1ncc(/C=C\c2ccns2)nc1/C=N/c1nccnc1C C16H14N6S
C -2.64 -2.08 -1.86
N 1.42 2.19 1.48
N -3.24 -1.52 -0.81
H 1.40 -0.31 -2.12
H -2.75 -0.46 2.10
H 0.81 0.29 0.12
C 0.44 1.66 2.19
C -0.74 -2.56 -3.33
N -0.55 0.89 1.56
H 0.53 -3.16 -4.81
H -0.75 1.59 5.39
C 2.20 3.14 3.51
C -3.21 -0.14 1.16
C 0.32 1.86 3.58
H -0.71 0.15 4.36
C 3.34 -0.25 -3.20
H -4.25 -0.46 1.13
H -3.15 0.94 1.14
C -0.21 0.26 0.50
H -1.45 -3.25 -3.77
N 1.21 2.61 4.23
N 3.97 -0.85 -4.20
H -3.26 -2.71 -2.49
C -1.14 -0.55 -0.30
C 2.03 -0.69 -2.90
C 2.31 2.94 2.15
H -1.76 1.49 3.93
C 1.65 -1.70 -3.76
C 0.45 -2.50 -3.96
C -0.79 1.24 4.37
N -0.55 -1.11 -1.36
C -1.29 -1.88 -2.16
H 2.92 3.76 4.04
H 3.86 0.53 -2.66
H 3.11 3.39 1.57
S 2.97 -1.99 -4.83
C -2.50 -0.75 -0.01

Cc1ncc(C=O)cc1F, C7H6FNO:

Vibrational wavenumbers, cm⁻¹: 68, 87, 140, 184, 240, 275, 329, 385, 456, 458, 557, 573, 640, 733, 768, 784, 912, 961, 971, 1019, 1024, 1064, 1145, 1208, 1272, 1294, 1312, 1405, 1414, 1456, 1487, 1490, 1511, 1615, 1654, 1761, 2930, 3052, 3116, 3167, 3195, 3201
Zero-point energy: 73.4 kcal/mol
Entropy at 298.15 K (vibrations below 60 cm^-1 counted as 60): 391.2 J/(mol K)
Rotational constants (GHz): 3.066, 0.879, 0.686

16
Cc1ncc(C=O)cc1F C7H6FNO
C 1.79 -1.27 -2.01
H -1.36 2.06 2.15
H 1.63 -0.89 -3.04
H 1.72 -1.81 0.64
H -0.13 0.65 -2.35
C -0.79 0.83 -0.32
N 0.25 -0.53 1.32
C -1.50 0.98 2.08
F -1.70 1.77 -0.60
C -0.65 0.40 1.00
C 0.92 -0.67 -0.98
H -2.56 0.81 1.87
H -1.24 0.52 3.02
C 1.01 -1.05 0.35
C -0.01 0.31 -1.33
O 2.62 -2.12 -1.79